# Computed bond strengths (gas phase, 298.15 K, some bonds left out, from a machine-learned potential, ±2 kJ/mol)

## NC(=O)COCCl

bond: radicals formed; bond dissociation enthalpy (kJ/mol)
- C-O: [CH2]C(N)=O + [O]CCl; 344.2
- C-Cl: [CH2]OCC(N)=O + chlorine atom ([Cl]); 347.6
- C-O: NC(=O)C[O] + [CH2]Cl; 356.2
- C-C: N[C]=O + [CH2]OCCl; 358.2
- C-H: NC(=O)[CH]OCCl + hydrogen atom ([H]); 383.0
- C-H: NC(=O)CO[CH]Cl + hydrogen atom ([H]); 405.4
- C-N: amino radical ([NH2]) + O=[C]COCCl; 420.8
- N-H: [NH]C(=O)COCCl + hydrogen atom ([H]); 478.9

## O=CC1=CCCS1(=O)=O

- C-H: O=CC1=C[CH]CS1(=O)=O + hydrogen atom ([H]); 344.2
- C-H: O=[C]C1=CCCS1(=O)=O + hydrogen atom ([H]); 380.1
- C-H: O=CC1=CC[CH]S1(=O)=O + hydrogen atom ([H]); 416.1
- C-C: formyl radical ([CH]=O) + O=S1(=O)[C]=CCC1; 417.1
- C-H: O=CC1=[C]CCS1(=O)=O + hydrogen atom ([H]); 473.4

## N#Cc1coc([N+](=O)[O-])n1

- C-N: N#Cc1co[c]n1 + O=[N+][O-]; 278.6
- C-H: N#Cc1[c]oc([N+](=O)[O-])n1 + hydrogen atom ([H]); 517.3
- C-C: [C]#N + O=[N+]([O-])c1n[c]co1; 564.4

## CC(C)C1CC(Cl)CCC1C(=O)O

- C-C: isopropyl radical (C[CH]C) + O=C(O)C1[CH]CC(Cl)CC1; 360.9
- C-Cl: CC(C)C1C[CH]CCC1C(=O)O + chlorine atom ([Cl]); 361.1
- C-C: methyl radical ([CH3]) + C[CH]C1CC(Cl)CCC1C(=O)O; 365.9
- C-C: CC(C)C1[CH]CCC(Cl)C1 + O=[C]O; 382.8
- C-H: CC(C)C1CC(Cl)CC[C]1C(=O)O + hydrogen atom ([H]); 393.3
- C-H: C[C](C)C1CC(Cl)CCC1C(=O)O + hydrogen atom ([H]); 401.5
- C-H: CC(C)C1C[C](Cl)CCC1C(=O)O + hydrogen atom ([H]); 405.3
- C-H: CC(C)[C]1CC(Cl)CCC1C(=O)O + hydrogen atom ([H]); 410.7
- C-H: CC(C)C1[CH]C(Cl)CCC1C(=O)O + hydrogen atom ([H]); 410.9
- C-H: CC(C)C1CC(Cl)[CH]CC1C(=O)O + hydrogen atom ([H]); 412.9
- C-H: CC(C)C1CC(Cl)C[CH]C1C(=O)O + hydrogen atom ([H]); 419.5
- C-H: [CH2]C(C)C1CC(Cl)CCC1C(=O)O + hydrogen atom ([H]); 429.0
- C-O: CC(C)C1CC(Cl)CCC1[C]=O + hydroxyl radical ([OH]); 459.0
- O-H: CC(C)C1CC(Cl)CCC1C([O])=O + hydrogen atom ([H]); 459.5

## CC#CCC(=O)CSC

- C-S: [CH2]C(=O)CC#CC + C[S]; 281.9
- C-C: [CH2]C#CC + CSC[C]=O; 302.9
- C-S: CC#CCC(=O)C[S] + methyl radical ([CH3]); 313.3
- C-C: CC#CC[C]=O + [CH2]SC; 324.6
- C-H: CC#CCC(=O)[CH]SC + hydrogen atom ([H]); 350.5
- C-H: CC#C[CH]C(=O)CSC + hydrogen atom ([H]); 351.3
- C-H: [CH2]C#CCC(=O)CSC + hydrogen atom ([H]); 381.2
- C-H: [CH2]SCC(=O)CC#CC + hydrogen atom ([H]); 394.4
- C-C: [C]#CC + [CH2]C(=O)CSC; 491.7
- C-C: methyl radical ([CH3]) + [C]#CCC(=O)CSC; 527.7

## NC(=O)c1cnc(Cc2ccccc2)nc1

- C-H: NC(=O)c1cnc([CH]c2ccccc2)nc1 + hydrogen atom ([H]); 342.7
- C-C: NC(=O)c1cn[c]nc1 + benzyl radical ([CH2]c1ccccc1); 380.0
- C-C: [CH2]c1ncc(C(N)=O)cn1 + phenyl radical ([c]1ccccc1); 388.9
- C-N: amino radical ([NH2]) + O=[C]c1cnc(Cc2ccccc2)nc1; 413.5
- C-C: N[C]=O + [c]1cnc(Cc2ccccc2)nc1; 424.1
- C-H: NC(=O)c1[c]nc(Cc2ccccc2)nc1 + hydrogen atom ([H]); 434.3
- N-H: [NH]C(=O)c1cnc(Cc2ccccc2)nc1 + hydrogen atom ([H]); 464.4
- C-H: NC(=O)c1cnc(Cc2c[c]ccc2)nc1 + hydrogen atom ([H]); 470.7
- C-H: NC(=O)c1cnc(Cc2cc[c]cc2)nc1 + hydrogen atom ([H]); 472.1
- C-H: NC(=O)c1cnc(Cc2[c]cccc2)nc1 + hydrogen atom ([H]); 473.4

## CC(C)C1CC(Oc2cnnc(S)n2)CO1

- C-O: CC(C)C1C[CH]CO1 + [O]c1cnnc(S)n1; 329.0
- C-C: isopropyl radical (C[CH]C) + Sc1nncc(OC2C[CH]OC2)n1; 362.9
- C-S: CC(C)C1CC(Oc2cnn[c]n2)CO1 + sulfanyl radical ([SH]); 368.5
- C-C: methyl radical ([CH3]) + C[CH]C1CC(Oc2cnnc(S)n2)CO1; 375.8
- S-H: CC(C)C1CC(Oc2cnnc([S])n2)CO1 + hydrogen atom ([H]); 378.6
- C-H: CC(C)C1CC(Oc2cnnc(S)n2)[CH]O1 + hydrogen atom ([H]); 387.6
- C-H: CC(C)[C]1CC(Oc2cnnc(S)n2)CO1 + hydrogen atom ([H]); 394.6
- C-H: C[C](C)C1CC(Oc2cnnc(S)n2)CO1 + hydrogen atom ([H]); 411.8
- C-H: CC(C)C1C[C](Oc2cnnc(S)n2)CO1 + hydrogen atom ([H]); 417.0
- C-H: CC(C)C1[CH]C(Oc2cnnc(S)n2)CO1 + hydrogen atom ([H]); 417.6
- C-H: [CH2]C(C)C1CC(Oc2cnnc(S)n2)CO1 + hydrogen atom ([H]); 427.2
- C-O: CC(C)C1CC([O])CO1 + Sc1n[c]cnn1; 444.2
- C-H: CC(C)C1CC(Oc2[c]nnc(S)n2)CO1 + hydrogen atom ([H]); 458.7

## C#CCS(=O)(=O)NCC(N)=O

- C-S: C#C[CH2] + NC(=O)CN[S](=O)=O; 256.2
- N-S: C#CC[S](=O)=O + [NH]CC(N)=O; 310.6
- C-C: C#CCS(=O)(=O)N[CH2] + N[C]=O; 354.3
- C-N: C#CCS([NH])(=O)=O + [CH2]C(N)=O; 365.8
- C-H: C#C[CH]S(=O)(=O)NCC(N)=O + hydrogen atom ([H]); 381.6
- C-N: C#CCS(=O)(=O)NC[C]=O + amino radical ([NH2]); 423.8
- N-H: C#CCS(=O)(=O)[N]CC(N)=O + hydrogen atom ([H]); 429.1
- N-H: C#CCS(=O)(=O)NCC([NH])=O + hydrogen atom ([H]); 473.3
- C-C: [C]#C + [CH2]S(=O)(=O)NCC(N)=O; 522.7
- C-H: [C]#CCS(=O)(=O)NCC(N)=O + hydrogen atom ([H]); 559.4